**Conformers of C=C/C=C(\Br)C(=O)Cc1ccccc1, calculated (gas phase, atoms numbered as in the SMILES, hydrogens last, ±0.4 kJ/mol)**

conformer  shape                                                                    energy above the lowest (kJ/mol)
1          C1-C2-C3-C4 180°; C3-C4-C6-O7 -8°; C4-C6-C8-C9 -76°; C6-C8-C9-C10 128°   0.0
2          C1-C2-C3-C4 -179°; C3-C4-C6-O7 9°; C4-C6-C8-C9 78°; C6-C8-C9-C10 56°     0.0
3          C1-C2-C3-C4 179°; C3-C4-C6-O7 177°; C4-C6-C8-C9 74°; C6-C8-C9-C10 48°    0.9
4          C1-C2-C3-C4 -179°; C3-C4-C6-O7 0°; C4-C6-C8-C9 -179°; C6-C8-C9-C10 90°   2.9
5          C1-C2-C3-C4 180°; C3-C4-C6-O7 -5°; C4-C6-C8-C9 -174°; C6-C8-C9-C10 110°  3.1